Geometry and vibrations of C#C[C@@H]1C[C@H](C(F)(F)F)CO1, C7H7F3O (computed, isolated molecules, Å, at the energy minimum):

18
C7H7F3O
C 2.0106 1.9906 1.0990
C 1.7283 1.1804 0.2529
C 1.3672 0.1895 -0.7708
C -0.1024 0.3215 -1.2147
C -0.8287 -0.7327 -0.3567
C -1.9351 -0.1543 0.4809
F -1.5149 0.8398 1.2701
F -2.4765 -1.0883 1.2761
F -2.9211 0.3373 -0.2808
C 0.2937 -1.3532 0.4888
O 1.4725 -1.1355 -0.2679
H 2.2648 2.7025 1.8444
H 2.0594 0.2661 -1.6059
H -0.1931 0.0772 -2.2690
H -0.4855 1.3259 -1.0567
H -1.2898 -1.4901 -0.9868
H 0.3662 -0.8546 1.4594
H 0.1845 -2.4222 0.6374

Harmonic vibrations (cm^-1): 38, 62, 134, 163, 193, 252, 292, 338, 407, 468, 511, 555, 580, 622, 648, 679, 699, 773, 800, 850, 957, 967, 1008, 1017, 1076, 1105, 1121, 1163, 1209, 1224, 1260, 1280, 1309, 1328, 1333, 1370, 1388, 1436, 1501, 1523, 2172, 3037, 3094, 3106, 3108, 3150, 3153, 3462
Zero-point energy: 346 kJ/mol
Entropy at 298.15 K (vibrations below 60 cm^-1 counted as 60): 411.7 J/(mol K)
Rotational constants (GHz): 1.870, 0.819, 0.737